Reaction enthalpies from bond strengths, computed (gas phase, 298.15 K, bond dissociation enthalpies in kcal/mol, ±0.5 kcal/mol)

COc1cccc([N+](=O)[O-])c1 + chlorine (ClCl) → hydrogen chloride (Cl) + COc1cc([N+](=O)[O-])ccc1Cl: ΔH -27.0 kcal/mol
  broken: H-C in COc1cccc([N+](=O)[O-])c1 113.8, Cl-Cl in chlorine (ClCl) 57.8
  formed: H-Cl in hydrogen chloride (Cl) 103.0, C-Cl in COc1cc([N+](=O)[O-])ccc1Cl 95.6

C[Si](C)(C)c1nnn[nH]1 + hydrogen sulfide (S) → C[Si](C)(CS)c1nnn[nH]1 + hydrogen ([H][H]): ΔH 13.3 kcal/mol
  broken: C-H in C[Si](C)(C)c1nnn[nH]1 101.1, S-H in hydrogen sulfide (S) 90.9
  formed: C-S in C[Si](C)(CS)c1nnn[nH]1 74.6, H-H in hydrogen ([H][H]) 104.1

CC#CC[N+](=O)[O-] + chloromethane (CCl) → nitromethane (C[N+](=O)[O-]) + CC#CCCl: ΔH -1.3 kcal/mol
  broken: N-C in CC#CC[N+](=O)[O-] 45.7, C-Cl in chloromethane (CCl) 83.6
  formed: N-C in nitromethane (C[N+](=O)[O-]) 60.5, C-Cl in CC#CCCl 70.1